Computed positions (Å) and forces (eV/Å, ±0.009), distorted molecules. Atoms in the order of the SMILES, hydrogens last

**O=C/N=C\C=C\B(O)O**

Energy above the relaxed shape: 0.186 eV

atom  x (Å)   y (Å)   z (Å)   Fx (eV/Å)  Fy (eV/Å)  Fz (eV/Å)
O1    1.079   2.434   -2.228  0.010      0.007      0.008
C2    0.108   1.826   -2.604  -0.006     -0.005     -0.012
N3    -1.114  1.786   -1.933  0.008      0.005      -0.013
C4    -1.276  1.117   -0.859  -0.012     -0.002     0.014
C5    -0.288  0.261   -0.207  -0.003     -0.005     0.006
C6    -0.586  -0.427  0.908   0.019      0.019      -0.034
B7    0.444   -1.349  1.629   -0.092     0.076      -0.045
O8    1.673   -1.499  1.056   -0.017     -0.033     0.058
O9    0.044   -1.947  2.787   -3.447     3.061      -2.401
H10   0.069   1.318   -3.579  -0.005     0.000      0.000
H11   -2.253  1.173   -0.384  0.004      -0.004     0.003
H12   0.700   0.198   -0.646  -0.005     -0.005     0.003
H13   -1.584  -0.320  1.322   0.001      -0.004     0.001
H14   2.287   -2.062  1.528   -0.004     0.012      -0.013
H15   0.644   -2.462  3.176   3.550      -3.123     2.423

Bond to hydrogen, length, relaxed length, force on H away from its neighbour:
C2–H10 1.100 1.100 0.000
C4–H11 1.088 1.088 -0.002
C5–H12 1.083 1.083 -0.005
C6–H13 1.086 1.086 -0.001
O8–H14 0.957 0.957 -0.016
O9–H15 0.881 0.958 5.312

**CS(=O)(=O)[C@@H](O)CC(=O)CO**

Energy above the relaxed shape: 1.874 eV

atom  x (Å)   y (Å)   z (Å)   Fx (eV/Å)  Fy (eV/Å)  Fz (eV/Å)
C1    -0.953  2.891   -0.491  0.013      0.044      0.005
S2    0.163   1.620   -0.002  0.009      0.018      -0.002
O3    1.087   2.145   0.964   -0.008     -0.013     -0.025
O4    0.664   0.968   -1.183  -0.021     0.067      -0.001
C5    -0.896  0.428   0.865   -0.006     -0.047     -0.114
O6    -2.056  0.171   0.144   -0.006     0.039      -0.008
C7    -0.034  -0.803  1.144   0.327      -0.264     0.127
C8    0.248   -1.619  -0.097  -0.700     1.142      -1.474
O9    -0.636  -1.922  -0.878  -1.765     -0.628     -0.022
C10   1.552   -1.935  -0.599  3.460      -2.348     7.925
O11   1.753   -2.943  -1.424  -1.117     -0.158     -2.891
H12   -1.387  3.341   0.398   0.008      -0.008     -0.007
H13   -1.715  2.463   -1.133  -0.013     -0.012     -0.011
H14   -0.349  3.618   -1.029  -0.010     -0.017     0.011
H15   -1.164  0.919   1.801   0.020      -0.035     -0.001
H16   -1.865  -0.565  -0.459  0.000      -0.050     0.001
H17   0.894   -0.501  1.630   0.004      -0.024     0.010
H18   -0.583  -1.447  1.832   0.013      0.004      0.001
H19   2.266   -1.185  -0.456  1.054      1.455      -0.741
H20   2.003   -2.593  0.580   -1.122     1.795      -1.866
H21   0.904   -2.895  -1.882  -0.143     -0.962     -0.920

Bond to hydrogen, length, relaxed length, force on H away from its neighbour:
C1–H12 1.087 1.087 -0.012
C1–H13 1.084 1.084 0.020
C1–H14 1.088 1.088 -0.022
C5–H15 1.090 1.090 -0.022
O6–H16 0.970 0.970 0.037
C7–H17 1.090 1.090 0.001
C7–H18 1.091 1.091 -0.008
C10–H19 1.045 1.097 1.662
C10–H20 1.424 1.095 -2.731
O11–H21 0.966 0.966 0.514

**CC(C)(C)CBc1ccco1**

Energy above the relaxed shape: 1.638 eV

atom  x (Å)   y (Å)   z (Å)   Fx (eV/Å)  Fy (eV/Å)  Fz (eV/Å)
C1    -2.187  -1.184  -1.768  1.964      -0.323     0.400
C2    -1.617  -0.167  -0.795  -0.251     2.304      1.025
C3    -1.914  1.260   -1.339  4.180      -0.585     -0.533
C4    -2.349  -0.169  0.555   -1.895     -5.551     -3.383
C5    -0.116  -0.387  -0.509  -0.738     2.703      -0.762
B6    0.679   0.590   0.456   -3.489     0.797      -0.601
C7    2.002   0.262   0.938   -0.504     -1.178     0.092
C8    2.752   0.894   1.804   4.016      5.436      3.530
C9    4.078   0.269   1.898   -1.693     -1.493     -0.273
C10   3.824   -0.892  1.122   2.630      2.550      2.697
O11   2.639   -0.891  0.637   -1.573     -1.545     -2.550
H12   -1.645  -1.117  -2.728  -0.391     -0.086     0.334
H13   -2.030  -2.167  -1.344  0.207      -0.465     -0.075
H14   -3.225  -1.111  -1.902  -1.433     0.503      -0.340
H15   -1.470  2.029   -0.665  -0.772     -0.446     -0.434
H16   -2.918  1.347   -1.531  -2.439     0.576      -0.129
H17   -1.381  1.366   -2.319  -0.389     0.096      0.577
H18   -3.424  -0.102  0.357   0.079      0.313      0.268
H19   -2.215  -1.211  0.946   -0.161     0.678      0.123
H20   -2.051  0.455   1.256   1.533      3.236      2.873
H21   0.399   -0.268  -1.456  0.426      -0.196     -0.541
H22   0.012   -1.363  -0.212  0.519      -2.461     0.651
H23   0.157   1.650   0.869   0.657      -0.885     -0.394
H24   2.556   1.964   2.291   0.114      -2.698     -1.249
H25   4.953   0.509   2.555   -1.127     -0.259     -1.001
H26   4.461   -1.693  0.901   0.530      -1.018     -0.306

Bond to hydrogen, length, relaxed length, force on H away from its neighbour:
C1–H12 1.104 1.092 -0.487
C1–H13 1.082 1.091 0.423
C1–H14 1.049 1.091 1.496
C3–H15 1.115 1.089 -0.878
C3–H16 1.026 1.092 2.460
C3–H17 1.121 1.092 -0.681
C4–H18 1.095 1.092 -0.107
C4–H19 1.121 1.091 -0.607
C4–H20 0.985 1.091 4.560
C5–H21 1.085 1.100 0.653
C5–H22 1.028 1.097 2.589
B6–H23 1.252 1.195 -1.153
C8–H24 1.192 1.077 -2.951
C9–H25 1.120 1.075 -1.523
C10–H26 1.047 1.075 1.166

**O=[N+]([O-])c1ccc([C@@H](CF)c2ccccc2)cc1**

Energy above the relaxed shape: 0.540 eV

atom  x (Å)   y (Å)   z (Å)   Fx (eV/Å)  Fy (eV/Å)  Fz (eV/Å)
O1    -3.862  -0.596  3.681   0.015      0.709      0.413
N2    -3.269  -1.486  3.120   -1.007     -2.514     -0.721
O3    -3.668  -2.678  3.101   0.637      1.392      0.187
C4    -2.090  -1.196  2.324   0.207      -0.760     0.039
C5    -1.641  0.094   2.293   -0.548     1.908      0.764
C6    -0.520  0.412   1.576   1.224      -1.226     -0.926
C7    0.185   -0.616  0.889   -0.073     1.590      -0.029
C8    1.414   -0.206  0.065   -0.296     0.205      1.375
C9    2.107   -1.363  -0.590  0.784      -0.269     -0.503
F10   2.570   -2.280  0.341   -0.034     -0.008     0.287
C11   1.050   0.822   -0.981  -1.470     -1.518     -0.430
C12   1.837   1.886   -1.173  1.229      2.897      -1.075
C13   1.587   2.852   -2.199  -3.079     -3.239     -0.327
C14   0.482   2.643   -3.069  0.735      -1.124     1.400
C15   -0.337  1.470   -2.878  1.563      2.368      0.121
C16   -0.069  0.629   -1.848  0.561      -1.471     1.304
C17   -0.311  -1.900  0.937   0.823      -0.133     -0.287
C18   -1.421  -2.221  1.652   -1.870     -0.321     1.143
H19   -2.163  0.901   2.836   0.191      -0.781     -0.317
H20   -0.136  1.413   1.524   -0.052     0.324      0.066
H21   2.147   0.254   0.789   -0.620     -0.355     -0.721
H22   1.480   -1.919  -1.286  -0.175     0.165      -0.049
H23   2.993   -1.001  -1.124  -0.235     -0.013     -0.039
H24   2.692   2.073   -0.544  0.142      -0.137     0.203
H25   2.187   3.659   -2.347  1.646      2.070      -0.179
H26   0.283   3.335   -3.869  -0.095     0.060      -0.071
H27   -1.176  1.341   -3.487  -1.030     -0.336     -0.849
H28   -0.674  -0.270  -1.670  0.093      0.506      -0.176
H29   0.216   -2.695  0.475   0.405      -0.511     -0.474
H30   -1.823  -3.238  1.732   0.328      0.519      -0.130

Bond to hydrogen, length, relaxed length, force on H away from its neighbour:
C5–H19 1.104 1.078 -0.817
C6–H20 1.073 1.082 0.280
C8–H21 1.128 1.093 -1.010
C9–H22 1.089 1.090 0.048
C9–H23 1.096 1.089 -0.175
C12–H24 1.078 1.083 0.207
C13–H25 1.016 1.081 2.641
C14–H26 1.076 1.081 0.109
C15–H27 1.045 1.080 1.364
C16–H28 1.098 1.081 -0.494
C17–H29 1.060 1.078 0.791
C18–H30 1.096 1.079 -0.611